Electron affinities of radicals (computed, gas phase, 298.15 K, ±0.02 eV)

radical,anion,electron affinity (eV)
CCCNC[S],CCCNC[S-],2.128
[C]#CC(C)CCC(C)C,[C-]#CC(C)CCC(C)C,2.980
[CH2]C(=O)OCOC(=O)C(O)Cl,[CH2-]C(=O)OCOC(=O)C(O)Cl,2.441
CC(=O)OCOC(=O)[C](O)Cl,CC(=O)OCOC(=O)[C-](O)Cl,1.861